Bond lengths and angles (computed, gas phase, atoms numbered as in the SMILES, hydrogens last)

**N#C[C@@]1(C#C[C@@H]2C[C@H](C(=O)O[C@H]3CCCNC3)N2)CC[C@H](C=O)C1**

bond,length (Å)
N1#C2,1.156
C2-C3,1.475
C3-C4,1.461
C4#C5,1.207
C5-C6,1.460
C6-C7,1.550
C7-C8,1.544
C8-C9,1.514
C9=O10,1.207
C9-O11,1.336
O11-C12,1.453
C12-C13,1.520
C13-C14,1.525
C14-C15,1.526
C15-N16,1.462
N16-C17,1.455
C8-N18,1.470
C3-C19,1.545
C19-C20,1.527
C20-C21,1.557
C21-C22,1.507
C22=O23,1.207
C21-C24,1.533
C24-C3,1.546
N18-C6,1.491
C17-C12,1.520

angle,value (degrees)
N1-C2-C3,176.8
C2-C3-C4,110.6
C2-C3-C19,109.0
C2-C3-C24,109.0
C4-C3-C19,112.5
C4-C3-C24,113.6
C19-C3-C24,101.7
C3-C4-C5,175.1
C4-C5-C6,175.5
C5-C6-C7,113.1
C5-C6-N18,114.0
C7-C6-N18,88.6
C6-C7-C8,86.0
C7-C8-C9,113.6

**C#C[C@@]1(C)S[C@@](Cl)(CC[C@@H]2CCC[C@@H]2N)OC[C@@H]1Cl**

bond,length (Å)
C1#C2,1.205
C2-C3,1.462
C3-C4,1.529
C3-S5,1.845
S5-C6,1.817
C6-Cl7,1.840
C6-C8,1.521
C8-C9,1.524
C9-C10,1.520
C10-C11,1.539
C11-C12,1.547
C12-C13,1.540
C13-C14,1.531
C14-N15,1.463
C6-O16,1.379
O16-C17,1.420
C17-C18,1.519
C18-Cl19,1.789
C18-C3,1.535
C14-C10,1.535

angle,value (degrees)
C1-C2-C3,178.8
C2-C3-C4,109.6
C2-C3-S5,103.5
C2-C3-C18,109.9
C4-C3-S5,112.5
C4-C3-C18,114.4
S5-C3-C18,106.3
C3-S5-C6,102.5
S5-C6-Cl7,110.6
S5-C6-C8,108.3
S5-C6-O16,114.1
Cl7-C6-C8,106.4
Cl7-C6-O16,108.8
C8-C6-O16,108.3

**C#C[C@@]1(C)S[C@@](Cl)(CC[C@H]2CCC[C@@H]2N)OC[C@@H]1Cl**

bond,length (Å)
C1#C2,1.205
C2-C3,1.462
C3-C4,1.529
C3-S5,1.846
S5-C6,1.819
C6-Cl7,1.836
C6-C8,1.521
C8-C9,1.523
C9-C10,1.521
C10-C11,1.540
C11-C12,1.549
C12-C13,1.533
C13-C14,1.521
C14-N15,1.457
C6-O16,1.378
O16-C17,1.420
C17-C18,1.520
C18-Cl19,1.789
C18-C3,1.535
C14-C10,1.527

angle,value (degrees)
C1-C2-C3,178.7
C2-C3-C4,109.6
C2-C3-S5,103.5
C2-C3-C18,110.0
C4-C3-S5,112.6
C4-C3-C18,114.4
S5-C3-C18,106.2
C3-S5-C6,102.6
S5-C6-Cl7,110.5
S5-C6-C8,106.5
S5-C6-O16,113.7
Cl7-C6-C8,108.5
Cl7-C6-O16,109.3
C8-C6-O16,108.2